Computed effects of one substituent (isolated molecules, 298.15 K, ±0.6 kcal/mol)

Bond dissociation enthalpy:

{"substituent": "formyl", "molecule": "COC(C)(C=O)OC", "product": "C[O] + CO[C](C)C=O", "bond_dissociation_enthalpy_kcal_per_mol": 72.6}
{"substituent": "ethynyl", "molecule": "C#CC(C)(OC)OC", "product": "C#C[C](C)OC + C[O]", "bond_dissociation_enthalpy_kcal_per_mol": 74.7}
{"substituent": "cyano", "molecule": "COC(C)(C#N)OC", "product": "C[O] + CO[C](C)C#N", "bond_dissociation_enthalpy_kcal_per_mol": 76.6}
{"substituent": "methoxycarbonyl", "molecule": "COC(=O)C(C)(OC)OC", "product": "CO[C](C)C(=O)OC + C[O]", "bond_dissociation_enthalpy_kcal_per_mol": 77.3}
{"substituent": "carboxy", "molecule": "COC(C)(OC)C(=O)O", "product": "C[O] + CO[C](C)C(=O)O", "bond_dissociation_enthalpy_kcal_per_mol": 78.5}
{"substituent": "silyl", "molecule": "COC(C)([SiH3])OC", "product": "C[O] + CO[C](C)[SiH3]", "bond_dissociation_enthalpy_kcal_per_mol": 79.9}
{"substituent": "4-fluorophenyl", "molecule": "COC(C)(OC)c1ccc(F)cc1", "product": "C[O] + CO[C](C)c1ccc(F)cc1", "bond_dissociation_enthalpy_kcal_per_mol": 80.8}
{"substituent": "2-oxopropyl", "molecule": "COC(C)(CC(C)=O)OC", "product": "C[O] + CO[C](C)CC(C)=O", "bond_dissociation_enthalpy_kcal_per_mol": 88.3}
{"substituent": "dimethylamino", "molecule": "COC(C)(OC)N(C)C", "product": "C[O] + CO[C](C)N(C)C", "bond_dissociation_enthalpy_kcal_per_mol": 88.6}
{"substituent": "cyclobutyl", "molecule": "COC(C)(OC)C1CCC1", "product": "C[O] + CO[C](C)C1CCC1", "bond_dissociation_enthalpy_kcal_per_mol": 89.0}
{"substituent": "chloro", "molecule": "COC(C)(Cl)OC", "product": "C[O] + CO[C](C)Cl", "bond_dissociation_enthalpy_kcal_per_mol": 89.2}
{"substituent": "acetamido", "molecule": "COC(C)(NC(C)=O)OC", "product": "C[O] + CO[C](C)NC(C)=O", "bond_dissociation_enthalpy_kcal_per_mol": 89.2}
{"substituent": "amino", "molecule": "COC(C)(N)OC", "product": "C[O] + CO[C](C)N", "bond_dissociation_enthalpy_kcal_per_mol": 89.5}
{"substituent": "methyl", "molecule": "COC(C)(C)OC", "product": "C[O] + CO[C](C)C", "bond_dissociation_enthalpy_kcal_per_mol": 89.9}
{"substituent": "aminomethyl", "molecule": "COC(C)(CN)OC", "product": "C[O] + CO[C](C)CN", "bond_dissociation_enthalpy_kcal_per_mol": 89.9}
{"substituent": "cyanomethyl", "molecule": "COC(C)(CC#N)OC", "product": "C[O] + CO[C](C)CC#N", "bond_dissociation_enthalpy_kcal_per_mol": 90.0}
{"substituent": "allyl", "molecule": "C=CCC(C)(OC)OC", "product": "C=CC[C](C)OC + C[O]", "bond_dissociation_enthalpy_kcal_per_mol": 90.1}
{"substituent": "trifluoromethoxy", "molecule": "COC(C)(OC)OC(F)(F)F", "product": "C[O] + CO[C](C)OC(F)(F)F", "bond_dissociation_enthalpy_kcal_per_mol": 90.8}
{"substituent": "acetoxy", "molecule": "COC(C)(OC)OC(C)=O", "product": "C[O] + CO[C](C)OC(C)=O", "bond_dissociation_enthalpy_kcal_per_mol": 90.9}
{"substituent": "fluoro", "molecule": "COC(C)(F)OC", "product": "C[O] + CO[C](C)F", "bond_dissociation_enthalpy_kcal_per_mol": 95.3}

Deprotonation enthalpy:

{"substituent": "nitro", "molecule": "O=[N+]([O-])c1ccc2nc(S)[nH]c2c1", "product": "O=[N+]([O-])c1ccc2nc(S)[n-]c2c1", "deprotonation_enthalpy_kcal_per_mol": 321.1}
{"substituent": "cyano", "molecule": "N#Cc1ccc2nc(S)[nH]c2c1", "product": "N#Cc1ccc2nc(S)[n-]c2c1", "deprotonation_enthalpy_kcal_per_mol": 322.3}
{"substituent": "methylsulfonyl", "molecule": "CS(=O)(=O)c1ccc2nc(S)[nH]c2c1", "product": "CS(=O)(=O)c1ccc2nc(S)[n-]c2c1", "deprotonation_enthalpy_kcal_per_mol": 322.7}
{"substituent": "carboxy", "molecule": "O=C(O)c1ccc2nc(S)[nH]c2c1", "product": "O=C(O)c1ccc2nc(S)[n-]c2c1", "deprotonation_enthalpy_kcal_per_mol": 326.9}
{"substituent": "carbamoyl", "molecule": "NC(=O)c1ccc2nc(S)[nH]c2c1", "product": "NC(=O)c1ccc2nc(S)[n-]c2c1", "deprotonation_enthalpy_kcal_per_mol": 328.0}
{"substituent": "bromo", "molecule": "Sc1nc2ccc(Br)cc2[nH]1", "product": "Sc1nc2ccc(Br)cc2[n-]1", "deprotonation_enthalpy_kcal_per_mol": 328.5}
{"substituent": "chloro", "molecule": "Sc1nc2ccc(Cl)cc2[nH]1", "product": "Sc1nc2ccc(Cl)cc2[n-]1", "deprotonation_enthalpy_kcal_per_mol": 329.1}
{"substituent": "acetoxy", "molecule": "CC(=O)Oc1ccc2nc(S)[nH]c2c1", "product": "CC(=O)Oc1ccc2nc(S)[n-]c2c1", "deprotonation_enthalpy_kcal_per_mol": 329.6}
{"substituent": "ethynyl", "molecule": "C#Cc1ccc2nc(S)[nH]c2c1", "product": "C#Cc1ccc2nc(S)[n-]c2c1", "deprotonation_enthalpy_kcal_per_mol": 329.6}
{"substituent": "mercapto", "molecule": "Sc1ccc2nc(S)[nH]c2c1", "product": "Sc1ccc2nc(S)[n-]c2c1", "deprotonation_enthalpy_kcal_per_mol": 329.8}
{"substituent": "methylthio", "molecule": "CSc1ccc2nc(S)[nH]c2c1", "product": "CSc1ccc2nc(S)[n-]c2c1", "deprotonation_enthalpy_kcal_per_mol": 330.3}
{"substituent": "fluoro", "molecule": "Fc1ccc2nc(S)[nH]c2c1", "product": "Fc1ccc2nc(S)[n-]c2c1", "deprotonation_enthalpy_kcal_per_mol": 331.0}
{"substituent": "vinyl", "molecule": "C=Cc1ccc2nc(S)[nH]c2c1", "product": "C=Cc1ccc2nc(S)[n-]c2c1", "deprotonation_enthalpy_kcal_per_mol": 331.8}
{"substituent": "aminomethyl", "molecule": "NCc1ccc2nc(S)[nH]c2c1", "product": "NCc1ccc2nc(S)[n-]c2c1", "deprotonation_enthalpy_kcal_per_mol": 332.8}
{"substituent": "H", "molecule": "Sc1nc2ccccc2[nH]1", "product": "Sc1nc2ccccc2[n-]1", "deprotonation_enthalpy_kcal_per_mol": 334.7}
{"substituent": "tert-butyl", "molecule": "CC(C)(C)c1ccc2nc(S)[nH]c2c1", "product": "CC(C)(C)c1ccc2nc(S)[n-]c2c1", "deprotonation_enthalpy_kcal_per_mol": 334.8}
{"substituent": "isopropyl", "molecule": "CC(C)c1ccc2nc(S)[nH]c2c1", "product": "CC(C)c1ccc2nc(S)[n-]c2c1", "deprotonation_enthalpy_kcal_per_mol": 334.9}
{"substituent": "methoxy", "molecule": "COc1ccc2nc(S)[nH]c2c1", "product": "COc1ccc2nc(S)[n-]c2c1", "deprotonation_enthalpy_kcal_per_mol": 334.9}
{"substituent": "ethyl", "molecule": "CCc1ccc2nc(S)[nH]c2c1", "product": "CCc1ccc2nc(S)[n-]c2c1", "deprotonation_enthalpy_kcal_per_mol": 335.1}
{"substituent": "methyl", "molecule": "Cc1ccc2nc(S)[nH]c2c1", "product": "Cc1ccc2nc(S)[n-]c2c1", "deprotonation_enthalpy_kcal_per_mol": 335.5}

Proton affinity:

{"substituent": "cyano", "molecule": "N#CC(N)C(=O)NCC(N)=O", "product": "N#CC([NH3+])C(=O)NCC(N)=O", "proton_affinity_kcal_per_mol": 213.4}
{"substituent": "bromo", "molecule": "NC(=O)CNC(=O)C(N)Br", "product": "NC(=O)CNC(=O)C([NH3+])Br", "proton_affinity_kcal_per_mol": 215.3}
{"substituent": "trifluoromethyl", "molecule": "NC(=O)CNC(=O)C(N)C(F)(F)F", "product": "NC(=O)CNC(=O)C([NH3+])C(F)(F)F", "proton_affinity_kcal_per_mol": 215.4}
{"substituent": "fluoro", "molecule": "NC(=O)CNC(=O)C(N)F", "product": "NC(=O)CNC(=O)C([NH3+])F", "proton_affinity_kcal_per_mol": 215.9}
{"substituent": "chloro", "molecule": "NC(=O)CNC(=O)C(N)Cl", "product": "NC(=O)CNC(=O)C([NH3+])Cl", "proton_affinity_kcal_per_mol": 216.4}
{"substituent": "formyl", "molecule": "NC(=O)CNC(=O)C(N)C=O", "product": "NC(=O)CNC(=O)C([NH3+])C=O", "proton_affinity_kcal_per_mol": 219.3}
{"substituent": "carboxy", "molecule": "NC(=O)CNC(=O)C(N)C(=O)O", "product": "NC(=O)CNC(=O)C([NH3+])C(=O)O", "proton_affinity_kcal_per_mol": 220.2}
{"substituent": "hydroxy", "molecule": "NC(=O)CNC(=O)C(N)O", "product": "NC(=O)CNC(=O)C([NH3+])O", "proton_affinity_kcal_per_mol": 220.4}
{"substituent": "acetyl", "molecule": "CC(=O)C(N)C(=O)NCC(N)=O", "product": "CC(=O)C([NH3+])C(=O)NCC(N)=O", "proton_affinity_kcal_per_mol": 223.2}
{"substituent": "acetoxy", "molecule": "CC(=O)OC(N)C(=O)NCC(N)=O", "product": "CC(=O)OC([NH3+])C(=O)NCC(N)=O", "proton_affinity_kcal_per_mol": 224.2}
{"substituent": "ethynyl", "molecule": "C#CC(N)C(=O)NCC(N)=O", "product": "C#CC([NH3+])C(=O)NCC(N)=O", "proton_affinity_kcal_per_mol": 224.5}
{"substituent": "carbamoyl", "molecule": "NC(=O)CNC(=O)C(N)C(N)=O", "product": "NC(=O)CNC(=O)C([NH3+])C(N)=O", "proton_affinity_kcal_per_mol": 225.4}
{"substituent": "vinyl", "molecule": "C=CC(N)C(=O)NCC(N)=O", "product": "C=CC([NH3+])C(=O)NCC(N)=O", "proton_affinity_kcal_per_mol": 225.5}
{"substituent": "dimethylamino", "molecule": "CN(C)C(N)C(=O)NCC(N)=O", "product": "CN(C)C([NH3+])C(=O)NCC(N)=O", "proton_affinity_kcal_per_mol": 226.4}
{"substituent": "4-fluorophenyl", "molecule": "NC(=O)CNC(=O)C(N)c1ccc(F)cc1", "product": "NC(=O)CNC(=O)C([NH3+])c1ccc(F)cc1", "proton_affinity_kcal_per_mol": 227.0}
{"substituent": "ethyl", "molecule": "CCC(N)C(=O)NCC(N)=O", "product": "CCC([NH3+])C(=O)NCC(N)=O", "proton_affinity_kcal_per_mol": 227.3}
{"substituent": "amino", "molecule": "NC(=O)CNC(=O)C(N)N", "product": "NC(=O)CNC(=O)C(N)[NH3+]", "proton_affinity_kcal_per_mol": 227.6}
{"substituent": "phenyl", "molecule": "NC(=O)CNC(=O)C(N)c1ccccc1", "product": "NC(=O)CNC(=O)C([NH3+])c1ccccc1", "proton_affinity_kcal_per_mol": 228.2}
{"substituent": "tert-butyl", "molecule": "CC(C)(C)C(N)C(=O)NCC(N)=O", "product": "CC(C)(C)C([NH3+])C(=O)NCC(N)=O", "proton_affinity_kcal_per_mol": 229.1}
{"substituent": "2-oxopropyl", "molecule": "CC(=O)CC(N)C(=O)NCC(N)=O", "product": "CC(=O)CC([NH3+])C(=O)NCC(N)=O", "proton_affinity_kcal_per_mol": 229.6}